# Calculated bond dissociation enthalpy by substituent (gas phase, 298.15 K, machine-learned potential, ±2 kJ/mol)

substituent    molecule                       product                                 bond dissociation enthalpy (kJ/mol)
cyano          N#CCc1cccc(N[N+](=O)[O-])c1    N#C[CH]c1cccc(N[N+](=O)[O-])c1 + [H]    346
methoxy        COCc1cccc(N[N+](=O)[O-])c1     CO[CH]c1cccc(N[N+](=O)[O-])c1 + [H]     348
methylthio     CSCc1cccc(N[N+](=O)[O-])c1     CS[CH]c1cccc(N[N+](=O)[O-])c1 + [H]     352
dimethylamino  CN(C)Cc1cccc(N[N+](=O)[O-])c1  CN(C)[CH]c1cccc(N[N+](=O)[O-])c1 + [H]  353
fluoro         O=[N+]([O-])Nc1cccc(CF)c1      O=[N+]([O-])Nc1cccc([CH]F)c1 + [H]      366